Reaction enthalpies from bond strengths (computed, gas phase, 298.15 K, bond dissociation enthalpies in kcal/mol, ±0.5 kcal/mol)

NCC(N)C(=O)OCO + ClCl -> NC(CCl)C(=O)OCO + NCl: ΔH -1.4 kcal/mol
  broken: C-N in NCC(N)C(=O)OCO 87.3, Cl-Cl in ClCl 57.8
  formed: C-Cl in NC(CCl)C(=O)OCO 85.2, N-Cl in NCl 61.3